Bond dissociation enthalpies (calculated, isolated molecules, 298.15 K, some bonds left out, ±0.5 kcal/mol):

**CC(=O)Nc1cccc(CCC(F)(F)F)c1**

bond: radicals formed; bond dissociation enthalpy (kcal/mol)
C-C: [CH2]c1cccc(NC(C)=O)c1 + [CH2]C(F)(F)F; 81.4
C-N: acetyl radical, C[C]=O + [NH]c1cccc(CCC(F)(F)F)c1; 83.5
C-C: methyl radical, [CH3] + O=[C]Nc1cccc(CCC(F)(F)F)c1; 88.1
C-H: CC(=O)Nc1cccc([CH]CC(F)(F)F)c1 + hydrogen atom, [H]; 88.6
N-H: CC(=O)[N]c1cccc(CCC(F)(F)F)c1 + hydrogen atom, [H]; 96.7
C-H: [CH2]C(=O)Nc1cccc(CCC(F)(F)F)c1 + hydrogen atom, [H]; 98.0
C-C: [CH2]Cc1cccc(NC(C)=O)c1 + F[C](F)F; 102.2
C-H: CC(=O)Nc1cccc(C[CH]C(F)(F)F)c1 + hydrogen atom, [H]; 102.5
C-C: CC(=O)Nc1c[c]ccc1 + [CH2]CC(F)(F)F; 103.8
C-N: CC([NH])=O + FC(F)(F)CCc1c[c]ccc1; 110.0
C-H: CC(=O)Nc1c[c]cc(CCC(F)(F)F)c1 + hydrogen atom, [H]; 112.9
C-H: CC(=O)Nc1[c]ccc(CCC(F)(F)F)c1 + hydrogen atom, [H]; 113.3
C-H: CC(=O)Nc1[c]c(CCC(F)(F)F)ccc1 + hydrogen atom, [H]; 113.4
C-H: CC(=O)Nc1cc[c]c(CCC(F)(F)F)c1 + hydrogen atom, [H]; 113.6
C-F: CC(=O)Nc1cccc(CC[C](F)F)c1 + fluorine atom, [F]; 127.7

**CC(=O)NC1CCCC(C(=O)O)O1**

C-H: CC(=O)NC1CCC[C](C(=O)O)O1 + hydrogen atom, [H]; 88.4
C-C: methyl radical, [CH3] + O=[C]NC1CCCC(C(=O)O)O1; 89.2
C-C: CC(=O)NC1CCC[CH]O1 + O=[C]O; 89.4
C-H: CC(=O)N[C]1CCCC(C(=O)O)O1 + hydrogen atom, [H]; 94.5
C-N: acetyl radical, C[C]=O + [NH]C1CCCC(C(=O)O)O1; 96.3
C-N: CC([NH])=O + O=C(O)C1CCC[CH]O1; 97.3
C-H: [CH2]C(=O)NC1CCCC(C(=O)O)O1 + hydrogen atom, [H]; 98.4
C-H: CC(=O)NC1C[CH]CC(C(=O)O)O1 + hydrogen atom, [H]; 99.3
C-H: CC(=O)NC1CC[CH]C(C(=O)O)O1 + hydrogen atom, [H]; 99.9
C-H: CC(=O)NC1[CH]CCC(C(=O)O)O1 + hydrogen atom, [H]; 100.7
N-H: CC(=O)[N]C1CCCC(C(=O)O)O1 + hydrogen atom, [H]; 108.8
C-O: CC(=O)NC1CCCC([C]=O)O1 + hydroxyl radical, [OH]; 110.0
O-H: CC(=O)NC1CCCC(C([O])=O)O1 + hydrogen atom, [H]; 111.4

**NC(=O)C1CCCNC1**

C-C: N[C]=O + [CH]1CCCNC1; 89.5
C-H: NC(=O)C1CC[CH]NC1 + hydrogen atom, [H]; 93.2
C-H: NC(=O)C1[CH]NCCC1 + hydrogen atom, [H]; 94.5
C-H: NC(=O)[C]1CCCNC1 + hydrogen atom, [H]; 95.6
N-H: NC(=O)C1CCC[N]C1 + hydrogen atom, [H]; 97.3
C-H: NC(=O)C1C[CH]CNC1 + hydrogen atom, [H]; 100.2
C-N: amino radical, [NH2] + O=[C]C1CCCNC1; 100.4
C-H: NC(=O)C1[CH]CCNC1 + hydrogen atom, [H]; 100.5
N-H: [NH]C(=O)C1CCCNC1 + hydrogen atom, [H]; 113.9

**CC(=[N+]=[N-])c1ccc(N)cc1**

C-H: [CH2]C(=[N+]=[N-])c1ccc(N)cc1 + hydrogen atom, [H]; 75.7
C-C: methyl radical, [CH3] + [N-]=[N+]=[C]c1ccc(N)cc1; 80.4
N-H: CC(=[N+]=[N-])c1ccc([NH])cc1 + hydrogen atom, [H]; 86.5
C-N: CC(=[N+]=[N-])c1cc[c]cc1 + amino radical, [NH2]; 104.0
C-H: CC(=[N+]=[N-])c1[c]cc(N)cc1 + hydrogen atom, [H]; 112.5
C-H: CC(=[N+]=[N-])c1c[c]c(N)cc1 + hydrogen atom, [H]; 113.1

**C=CN1CCC(C(C)C)C1**

C-C: C=CN1C[CH]CC1 + isopropyl radical, C[CH]C; 85.9
C-C: C=CN1CCC([CH]C)C1 + methyl radical, [CH3]; 88.6
C-H: C=CN1[CH]C(C(C)C)CC1 + hydrogen atom, [H]; 88.8
C-H: C=CN1[CH]CC(C(C)C)C1 + hydrogen atom, [H]; 88.9
C-N: vinyl radical, [CH]=C + CC(C)C1CC[N]C1; 95.0
C-H: C=CN1CC[C](C(C)C)C1 + hydrogen atom, [H]; 96.6
C-H: C=CN1CCC([C](C)C)C1 + hydrogen atom, [H]; 97.9
C-H: C=CN1C[CH]C(C(C)C)C1 + hydrogen atom, [H]; 98.1
C-H: [CH2]C(C)C1CCN(C=C)C1 + hydrogen atom, [H]; 101.9
C-H: C=[C]N1CCC(C(C)C)C1 + hydrogen atom, [H]; 106.4
C-H: [CH]=CN1CCC(C(C)C)C1 + hydrogen atom, [H]; 113.1

**N=CC=CCl**

N-H: [N]=CC=CCl + hydrogen atom, [H]; 91.5
C-Cl: [CH]=CC=N + chlorine atom, [Cl]; 95.1
C-H: N=[C]C=CCl + hydrogen atom, [H]; 96.7
C-C: [CH]=N + [CH]=CCl; 103.8
C-H: N=C[C]=CCl + hydrogen atom, [H]; 108.3
C-H: N=CC=[C]Cl + hydrogen atom, [H]; 109.0

**COc1ccc(N)nc1**

C-O: methyl radical, [CH3] + Nc1ccc([O])cn1; 58.5
N-H: COc1ccc([NH])nc1 + hydrogen atom, [H]; 91.2
C-H: [CH2]Oc1ccc(N)nc1 + hydrogen atom, [H]; 97.4
C-O: methoxy radical, C[O] + Nc1cc[c]cn1; 100.9
C-N: COc1cc[c]nc1 + amino radical, [NH2]; 103.9
C-H: COc1[c]nc(N)cc1 + hydrogen atom, [H]; 106.3
C-H: COc1c[c]c(N)nc1 + hydrogen atom, [H]; 112.5
C-H: COc1[c]cc(N)nc1 + hydrogen atom, [H]; 112.6

**CS(=O)Cc1ccco1**

C-S: C[S]=O + [CH2]c1ccco1; 39.2
C-S: methyl radical, [CH3] + O=[S]Cc1ccco1; 55.6
C-H: CS(=O)[CH]c1ccco1 + hydrogen atom, [H]; 86.4
C-H: [CH2]S(=O)Cc1ccco1 + hydrogen atom, [H]; 101.8
C-C: [CH2]S(C)=O + [c]1ccco1; 112.4
C-H: CS(=O)Cc1cc[c]o1 + hydrogen atom, [H]; 119.9
C-H: CS(=O)Cc1c[c]co1 + hydrogen atom, [H]; 119.9
C-H: CS(=O)Cc1[c]cco1 + hydrogen atom, [H]; 120.6